Bonds broken and formed, computed (isolated molecules, 298.15 K, bond dissociation enthalpies in kJ/mol, ±3 kJ/mol)

O=C(C=CCCc1ccccc1)CCO + C (methane) -> CCO (ethanol) + CC(=O)C=CCCc1ccccc1: ΔH 20.2 kJ/mol
  broken: C-C in O=C(C=CCCc1ccccc1)CCO 353.4, C-H in C (methane) 438.0
  formed: C-C in CCO (ethanol) 363.9, C-H in CC(=O)C=CCCc1ccccc1 407.3